Calculated positions (Å) and forces (meV/Å, ±9), a distorted molecule. Atoms in the order of the SMILES, hydrogens last

## O=[N+]([O-])/C=C\c1ccncc1

Energy above the relaxed shape: 821 meV

atom x y z Fx Fy Fz
O1 -0.466 3.643 -1.009 -905 1746 -1250
N2 -0.552 2.663 -0.330 1884 -1635 1311
O3 -1.544 2.013 -0.031 163 508 -181
C4 0.798 2.234 0.147 316 -2342 936
C5 1.137 0.912 0.375 -1372 2843 -285
C6 0.346 -0.298 0.203 -772 -782 -2336
C7 -0.445 -0.512 -1.032 777 -1375 4265
C8 -1.108 -1.807 -1.052 1115 3576 -2244
N9 -0.907 -2.722 -0.163 -581 -1445 276
C10 -0.122 -2.511 0.890 -775 -2355 749
C11 0.515 -1.348 1.139 -128 1633 -1654
H12 1.539 3.022 0.373 -1005 -293 -488
H13 2.106 0.849 0.808 750 -420 204
H14 -0.553 0.352 -1.665 -237 -431 -558
H15 -1.688 -1.991 -1.965 -80 -435 655
H16 -0.066 -3.410 1.555 221 1098 -451
H17 1.172 -1.218 1.946 628 109 1050

Bond to hydrogen, length, relaxed length, force on H away from its neighbour:
C4–H12 1.105 1.077 -983
C5–H13 1.063 1.084 792
C7–H14 1.076 1.080 6
C8–H15 1.097 1.082 -430
C10–H16 1.120 1.082 -1138
C11–H17 1.049 1.081 1215